Geometry, computed (isolated molecules, Å, at the energy minimum)

N#C[C@H]1CCCC[C@H]1Cl, C7H10ClN:

Rotational constants (GHz): 1.843, 1.220, 0.921

19
N#C[C@H]1CCCC[C@H]1Cl
N -0.112 -1.099 -2.882
H -0.920 -1.738 0.046
H -2.375 0.166 -0.586
H 0.804 1.830 0.379
H 1.597 -1.037 -0.267
H -1.608 1.179 0.631
H 0.631 -1.559 1.963
C 0.957 1.000 -0.310
C 1.402 -0.235 0.449
H -0.648 1.695 -1.556
H 2.338 -0.022 0.964
Cl 2.229 1.544 -1.441
C -1.015 -0.892 0.731
H -1.788 -1.152 1.454
C 0.316 -0.658 1.438
C -0.203 -0.258 -2.094
C -0.358 0.770 -1.058
C -1.442 0.343 -0.053
H 0.193 0.123 2.194

C=C[C@@H]([S@@](C)=O)[S@](C)=O, C5H10O2S2:

Rotational constants (GHz): 1.458, 1.046, 0.812

19
C=C[C@@H]([S@@](C)=O)[S@](C)=O
C 0.406 0.800 -0.805
S 0.993 -1.836 -0.189
C 1.416 1.545 -1.257
H 2.391 1.518 -0.789
O -2.128 -0.196 0.418
C -0.360 -2.163 -1.324
H -0.568 0.829 -1.279
C 0.533 -0.133 0.344
H -0.200 -3.186 -1.658
O 0.794 -2.710 0.987
S -0.987 -0.192 1.368
H -1.732 1.673 2.569
H -1.314 -2.059 -0.814
H -0.805 2.185 1.131
H 1.353 0.133 1.016
H -0.292 -1.483 -2.171
H 0.048 1.583 2.594
H 1.291 2.194 -2.111
C -0.841 1.496 1.971

C=C(/C=C/SC)COC, C7H12OS:

Rotational constants (GHz): 2.151, 0.720, 0.586

21
C=C(/C=C/SC)COC
C 2.812 2.233 1.097
H -3.213 -1.558 -0.199
H -2.955 -0.934 1.524
C 0.375 -2.101 -1.204
H -0.327 -2.769 -1.714
H -1.188 0.689 -1.785
H 1.390 -2.368 -1.484
H 0.742 1.174 -0.303
H 3.420 2.914 1.686
S 1.170 2.224 1.840
H -1.099 0.494 2.057
O 0.179 -0.762 -1.604
C -1.541 -0.295 0.084
C 0.343 1.192 0.703
C -0.753 0.488 1.028
H 3.255 1.241 1.123
C -2.627 -0.970 0.493
H -1.853 -0.949 -1.920
H 0.253 -2.221 -0.126
H 2.764 2.596 0.073
C -1.145 -0.319 -1.370

CC(=O)c1ccc(S(C)(=O)=O)nc1, C8H9NO3S:

Rotational constants (GHz): 2.074, 0.351, 0.321

22
CC(=O)c1ccc(S(C)(=O)=O)nc1
H 0.751 -0.961 -1.763
O -0.994 -0.238 3.687
C -0.053 -0.210 1.271
H 1.808 0.389 -3.415
H -0.603 1.681 2.119
H 0.113 0.123 -3.808
H -0.529 -3.071 1.675
H -1.172 -3.078 3.348
N 0.309 -0.960 0.238
C -0.115 1.793 0.009
C 0.269 1.038 -1.098
H 0.957 1.541 -4.471
H -0.274 2.855 -0.111
O 1.130 -1.447 3.244
C 0.451 1.721 -2.419
C 0.860 0.892 -3.607
C -0.290 1.159 1.228
S -0.186 -1.063 2.837
H -2.071 -2.231 2.056
C -1.089 -2.516 2.420
C 0.462 -0.333 -0.931
O 0.266 2.916 -2.510

CCCNC(=O)c1cccc(C(=O)O)c1, C11H13NO3:

Rotational constants (GHz): 1.249, 0.264, 0.226

28
CCCNC(=O)c1cccc(C(=O)O)c1
H 4.619 2.081 -1.277
C -1.767 -0.313 0.122
H -5.760 -0.560 1.732
C -2.873 -1.062 0.518
H -1.834 0.763 0.202
O -5.060 -1.139 1.405
H 4.207 3.287 -0.060
O -4.106 0.872 1.168
H -3.721 -3.022 0.717
H 5.245 1.927 0.361
H 2.151 1.659 -1.727
H 2.922 1.540 1.218
N 0.749 1.040 -0.353
C -0.638 -2.338 -0.519
C -0.642 -0.948 -0.391
C 3.150 1.406 0.159
C -2.860 -2.451 0.405
C 1.938 1.809 -0.669
O 1.386 -0.730 -1.606
H -1.723 -4.160 -0.212
C -4.045 -0.327 1.051
C 4.376 2.222 -0.224
C -1.738 -3.084 -0.117
H 0.239 -2.810 -0.938
C 0.586 -0.215 -0.840
H 0.158 1.346 0.398
H 3.336 0.344 -0.003
H 1.704 2.863 -0.517

CC(=O)O[C@H](NC(=O)c1ccccc1)[N+](=O)[O-], C10H10N2O5:

Rotational constants (GHz): 0.949, 0.258, 0.231

27
CC(=O)O[C@H](NC(=O)c1ccccc1)[N+](=O)[O-]
O 0.058 -1.892 -3.599
C -0.062 1.798 0.760
N -0.091 -0.971 -2.818
H 0.275 -5.079 -0.314
N 0.338 -0.207 -0.549
C -0.784 1.113 1.738
C -1.429 3.210 2.730
C 0.698 1.107 -0.318
H 1.911 -4.374 -0.168
O -0.713 -2.734 -0.723
H -2.013 1.287 3.484
H -1.960 3.758 3.495
C -0.705 3.895 1.758
C 0.426 -3.060 -0.928
C 0.906 -0.888 -1.634
H -0.676 4.975 1.766
O 1.368 -2.178 -1.362
H -0.800 0.032 1.761
H -0.547 -0.548 -0.215
O -0.899 -0.070 -2.903
H 1.284 -4.800 -1.755
C -1.464 1.820 2.722
H 1.743 -0.312 -2.014
C 1.008 -4.424 -0.771
H 0.558 3.701 0.021
C -0.018 3.192 0.780
O 1.588 1.647 -0.943